**Calculated reaction energies (gas phase, 298.15 K, machine-learned potential, ±3 kJ/mol)**

{"reaction": "Cc1cocc1CO + nitric acid (O[N+](=O)[O-]) -> Cc1c(CO)coc1[N+](=O)[O-] + water (O)", "heat_of_reaction_kj_per_mol": -109, "gibbs_energy_of_reaction_kj_per_mol": -104}
{"reaction": "Cc1cocc1CO + chlorine (ClCl) -> Cc1coc(Cl)c1CO + hydrogen chloride (Cl)", "heat_of_reaction_kj_per_mol": -114, "gibbs_energy_of_reaction_kj_per_mol": -113}
{"reaction": "Cc1cocc1CO + chlorine (ClCl) -> OCc1cocc1CCl + hydrogen chloride (Cl)", "heat_of_reaction_kj_per_mol": -114, "gibbs_energy_of_reaction_kj_per_mol": -111}
{"reaction": "Cc1cocc1CO + chlorine (ClCl) -> Cc1c(CO)coc1Cl + hydrogen chloride (Cl)", "heat_of_reaction_kj_per_mol": -115, "gibbs_energy_of_reaction_kj_per_mol": -114}
{"reaction": "Cc1cocc1N + nitric acid (O[N+](=O)[O-]) -> Cc1c(N)coc1[N+](=O)[O-] + water (O)", "heat_of_reaction_kj_per_mol": -114, "gibbs_energy_of_reaction_kj_per_mol": -110}
{"reaction": "Cc1cocc1N + chlorine (ClCl) -> Nc1cocc1CCl + hydrogen chloride (Cl)", "heat_of_reaction_kj_per_mol": -119, "gibbs_energy_of_reaction_kj_per_mol": -116}
{"reaction": "Cc1cocc1N + nitric acid (O[N+](=O)[O-]) -> Cc1coc([N+](=O)[O-])c1N + water (O)", "heat_of_reaction_kj_per_mol": -139, "gibbs_energy_of_reaction_kj_per_mol": -131}
{"reaction": "Cc1cocc1N + chlorine (ClCl) -> Cc1c(N)coc1Cl + hydrogen chloride (Cl)", "heat_of_reaction_kj_per_mol": -116, "gibbs_energy_of_reaction_kj_per_mol": -115}